Conformers of CN(C)[C@H]1C[C@H](OCOC(F)(F)F)[C@H](Oc2ccccc2)C1, calculated (gas phase, atoms numbered as in the SMILES, hydrogens last, ±0.4 kJ/mol)

| conformer | shape | energy above the lowest (kJ/mol) |
| --- | --- | --- |
| 1 | C1-N2-C4-C5 176°; C5-C6-O7-C8 155°; C6-O7-C8-O9 -78°; O7-C8-O9-C10 140°; C8-O9-C10-F11 58° | 0.00 |
| 2 | C1-N2-C4-C5 66°; C5-C6-O7-C8 154°; C6-O7-C8-O9 -71°; O7-C8-O9-C10 -62°; C8-O9-C10-F11 -42° | 1.78 |
| 3 | C1-N2-C4-C5 65°; C5-C6-O7-C8 159°; C6-O7-C8-O9 -107°; O7-C8-O9-C10 76°; C8-O9-C10-F11 169° | 6.12 |
| 4 | C1-N2-C4-C5 -59°; C5-C6-O7-C8 106°; C6-O7-C8-O9 -72°; O7-C8-O9-C10 -80°; C8-O9-C10-F11 64° | 6.41 |
| 5 | C1-N2-C4-C5 173°; C5-C6-O7-C8 67°; C6-O7-C8-O9 64°; O7-C8-O9-C10 64°; C8-O9-C10-F11 -77° | 8.04 |